A distorted molecule, computed positions (Å) and forces (eV/Å, ±0.009). Atoms in the order of the SMILES, hydrogens last

C#CCC(C)(O)O

Energy above the relaxed shape: 8.038 eV

15
positions, forces
C -2.003 -0.649 -2.054 -0.484 0.333 -0.686
C -1.589 -0.048 -1.085 0.077 0.056 1.238
C -0.881 0.498 0.173 -2.621 -2.387 -3.232
C 0.436 -0.258 0.163 1.296 8.788 7.457
C 1.160 0.588 1.426 21.701 2.883 -38.084
O 0.327 -1.450 0.520 0.111 -8.839 1.513
O 1.222 0.054 -0.798 0.747 -1.138 -7.625
H -2.507 -0.957 -2.967 0.518 0.045 0.761
H -1.531 0.367 1.022 0.107 -0.616 0.413
H -0.883 1.537 -0.001 1.110 1.249 -0.057
H 1.438 1.705 1.132 -1.495 -1.987 0.284
H 2.433 0.383 1.514 -3.582 -0.527 -0.147
H 0.860 0.575 2.082 -17.199 -1.303 36.762
H 1.184 -1.985 0.694 -2.034 2.051 -0.651
H 0.736 -0.360 -1.646 1.747 1.391 2.053

Bond to hydrogen, length, relaxed length, force on H away from its neighbour:
C1–H8 1.087 1.061 -0.892
C3–H9 1.077 1.089 0.336
C3–H10 1.053 1.090 1.239
C5–H11 1.188 1.088 -2.288
C5–H12 1.292 1.089 -3.455
C5–H13 0.721 1.088 40.602
O6–H14 1.025 0.961 -2.881
O7–H15 1.061 0.963 -2.983